**Electron affinities of radicals, computed (gas phase, 298.15 K, ±2 kJ/mol)**

radical: anion | electron affinity (kJ/mol)
CSCC(=O)N[CH]C=O: CSCC(=O)N[CH-]C=O | 188
CS[CH]C(=O)NCC=O: CS[CH-]C(=O)NCC=O | 194
CSCC(=O)[N]CC=O: CSCC(=O)[N-]CC=O | 320